Calculated electron affinities of radicals (gas phase, 298.15 K, from a machine-learned potential, ±2 kJ/mol)

| radical | anion | electron affinity (kJ/mol) |
| --- | --- | --- |
| CCNS(=O)(=O)[CH]CO | CCNS(=O)(=O)[CH-]CO | 227 |
| CC[N]S(=O)(=O)CCO | CC[N-]S(=O)(=O)CCO | 307 |